# Enthalpies of isomers of C6H10O3 (computed, isolated molecules, 298.15 K, ±0.008 eV)

isomer	ΔH relative to the lowest isomer listed (eV)
CC/C(O)=C/CC(=O)O	0.000
CC/C(O)=C\CC(=O)O	0.175